Bonds broken and formed, computed (gas phase, 298.15 K, bond dissociation enthalpies in kcal/mol, ±0.5 kcal/mol)

N#CCC(=O)C=CCCN + S (hydrogen sulfide) -> NCCC=CS + N#CCC=O: ΔH 12.7 kcal/mol
  broken: C-C in N#CCC(=O)C=CCCN 100.2, S-H in S (hydrogen sulfide) 90.9
  formed: C-S in NCCC=CS 87.6, C-H in N#CCC=O 90.8